Reaction thermochemistry (calculated, isolated molecules, 298.15 K, from a machine-learned potential, ±0.6 kcal/mol)

| reaction | type | heat of reaction (kcal/mol) | ΔG (kcal/mol) | log10 K |
| --- | --- | --- | --- | --- |
| O=[N+]([O-])CC=CBr + Br (hydrogen bromide) = O=[N+]([O-])CC(Br)CBr | addition of hydrogen bromide to the C=C bond | -18.3 | -7.4 | 5.4 |
| O=[N+]([O-])CC=CBr + BrBr (bromine) = O=[N+]([O-])CC(Br)C(Br)Br | addition of bromine to the C=C bond | -24.2 | -12.4 | 9.1 |
| O=[N+]([O-])CC=CBr + Br (hydrogen bromide) = O=[N+]([O-])CCC(Br)Br | addition of hydrogen bromide to the C=C bond | -15.5 | -4.4 | 3.3 |
| O=[N+]([O-])CC=CBr + C (methane) = C=CBr + CC[N+](=O)[O-] | exchange of groups with methane | 2.3 | 0.3 | -0.2 |
| O=[N+]([O-])CC=CC(F)(F)F + BrBr (bromine) = O=[N+]([O-])CC(Br)C(Br)C(F)(F)F | addition of bromine to the C=C bond | -22.8 | -10.6 | 7.8 |
| O=[N+]([O-])CC=CC(F)(F)F + C (methane) = C=CC[N+](=O)[O-] + CC(F)(F)F | exchange of groups with methane | -1.7 | -3.2 | 2.4 |
| O=[N+]([O-])CC=CC(F)(F)F + [H][H] (hydrogen) = O=[N+]([O-])CCCC(F)(F)F | hydrogenation of the C=C bond | -34.5 | -25.5 | 18.7 |
| O=[N+]([O-])CC=CC(F)(F)F + C=CC=C (1,3-butadiene) = O=[N+]([O-])CC1CC=CCC1C(F)(F)F | Diels-Alder reaction with 1,3-butadiene | -44.0 | -28.5 | 20.9 |
| O=[N+]([O-])CC=CC1CC1 + [H][H] (hydrogen) = CC(C)C=CC[N+](=O)[O-] | opening of the three-membered ring with hydrogen | -37.6 | -29.9 | 21.9 |
| O=[N+]([O-])CC=CC1CC1 + [H][H] (hydrogen) = O=[N+]([O-])CCCC1CC1 | hydrogenation of the C=C bond | -29.8 | -20.5 | 15.0 |
| O=[N+]([O-])CC=CC1CC1 + Br (hydrogen bromide) = O=[N+]([O-])CCC(Br)C1CC1 | addition of hydrogen bromide to the C=C bond | -19.3 | -8.0 | 5.8 |
| O=[N+]([O-])CC=CC1CC1 + ClCl (chlorine) = O=[N+]([O-])CC=CC1CC1Cl + Cl (hydrogen chloride) | chlorination of a saturated carbon | -27.8 | -27.3 | 20.0 |
| O=[N+]([O-])CC=CCO + O (water) = O=[N+]([O-])CC(O)CCO | addition of water to the C=C bond | -13.9 | -2.7 | 2.0 |
| O=[N+]([O-])CC=CCO + C=CC=C (1,3-butadiene) = O=[N+]([O-])CC1CC=CCC1CO | Diels-Alder reaction with 1,3-butadiene | -40.9 | -26.8 | 19.7 |
| O=[N+]([O-])CC=CCO + ClCl (chlorine) = O=[N+]([O-])C(Cl)C=CCO + Cl (hydrogen chloride) | chlorination of a saturated carbon | -24.3 | -24.9 | 18.3 |
| O=[N+]([O-])CC=CCO + Cl (hydrogen chloride) = O=[N+]([O-])CCC(Cl)CO | addition of hydrogen chloride to the C=C bond | -17.5 | -7.2 | 5.3 |
| O=[N+]([O-])CC=CCc1ccccc1 + [H][H] (hydrogen) = O=[N+]([O-])CCCCc1ccccc1 | hydrogenation of the C=C bond | -29.9 | -20.7 | 15.1 |
| O=[N+]([O-])CC=CCc1ccccc1 + Cl (hydrogen chloride) = O=[N+]([O-])CC(Cl)CCc1ccccc1 | addition of hydrogen chloride to the C=C bond | -15.3 | -3.9 | 2.8 |
| O=[N+]([O-])CC=CCc1ccccc1 + C (methane) = C=CC[N+](=O)[O-] + CCc1ccccc1 (ethylbenzene) | exchange of groups with methane | 5.7 | 3.0 | -2.2 |
| O=[N+]([O-])CC=CCc1ccccc1 + ClCl (chlorine) = O=[N+]([O-])CC=CCc1ccc(Cl)cc1 + Cl (hydrogen chloride) | chlorination of the aromatic ring | -29.2 | -28.5 | 20.9 |
| O=[N+]([O-])CC=CF + C (methane) = CC=CF + C[N+](=O)[O-] (nitromethane) | exchange of groups with methane | 1.7 | -0.8 | 0.6 |
| O=[N+]([O-])CC=CF + Cl (hydrogen chloride) = O=[N+]([O-])CCC(F)Cl | addition of hydrogen chloride to the C=C bond | -16.6 | -5.6 | 4.1 |
| O=[N+]([O-])CC=CF + [H][H] (hydrogen) = O=[N+]([O-])CCCF | hydrogenation of the C=C bond | -31.1 | -22.2 | 16.3 |
| O=[N+]([O-])CC=CF + C=CC=C (1,3-butadiene) = O=[N+]([O-])CC1CC=CCC1F | Diels-Alder reaction with 1,3-butadiene | -44.8 | -29.8 | 21.8 |
| O=[N+]([O-])CC=CO + 3 [H][H] (hydrogen) = NCC=CO + 2 O (water) | reduction of the nitro group with hydrogen | -105.0 | -101.6 | 74.5 |
| O=[N+]([O-])CC=CO + BrBr (bromine) = O=[N+]([O-])CC(Br)C(O)Br | addition of bromine to the C=C bond | -23.1 | -12.4 | 9.1 |
| O=[N+]([O-])CC=CO + C=CC=C (1,3-butadiene) = O=[N+]([O-])CC1CC=CCC1O | Diels-Alder reaction with 1,3-butadiene | -38.4 | -23.6 | 17.3 |
| O=[N+]([O-])CC=CO + Br (hydrogen bromide) = O=[N+]([O-])CCC(O)Br | addition of hydrogen bromide to the C=C bond | -14.2 | -4.2 | 3.1 |
| O=[N+]([O-])c1ccc(C=CCBr)cc1 + Br (hydrogen bromide) = O=[N+]([O-])c1ccc(CC(Br)CBr)cc1 | addition of hydrogen bromide to the C=C bond | -15.7 | -3.8 | 2.8 |
| O=[N+]([O-])c1ccc(C=CCBr)cc1 + N (ammonia) = NCC=Cc1ccc([N+](=O)[O-])cc1 + Br (hydrogen bromide) | exchange of bromine for amino | 5.0 | 5.2 | -3.8 |
| O=[N+]([O-])c1ccc(C=CCBr)cc1 + 3 [H][H] (hydrogen) = Nc1ccc(C=CCBr)cc1 + 2 O (water) | reduction of the nitro group with hydrogen | -110.0 | -106.9 | 78.3 |
| O=[N+]([O-])c1ccc(C=CCBr)cc1 + Cl (hydrogen chloride) = O=[N+]([O-])c1ccc(C=CCCl)cc1 + Br (hydrogen bromide) | exchange of bromine for chlorine | 2.8 | 2.5 | -1.9 |
| O=[N+]([O-])c1ccc(CC=CCO)cc1 + O (water) = O=[N+]([O-])c1ccc(CCC(O)CO)cc1 | addition of water to the C=C bond | -13.6 | -1.7 | 1.3 |
| O=[N+]([O-])c1ccc(CC=CCO)cc1 + C (methane) = CC=CCO + Cc1ccc([N+](=O)[O-])cc1 | exchange of groups with methane | 1.8 | -1.3 | 1.0 |
| O=[N+]([O-])c1ccc(CC=CCO)cc1 + O (water) = O=[N+]([O-])c1ccc(CC(O)CCO)cc1 | addition of water to the C=C bond | -13.4 | -1.2 | 0.9 |
| O=[N+]([O-])c1ccc(CC=CCO)cc1 + O[N+](=O)[O-] (nitric acid) = O=[N+]([O-])c1ccc(CC=CCO)c([N+](=O)[O-])c1 + O (water) | nitration of the aromatic ring with nitric acid | -26.4 | -24.0 | 17.6 |
| O=[N+]([O-])c1ccc(CC=CF)cc1 + ClCl (chlorine) = O=[N+]([O-])c1ccc(CC=CF)c(Cl)c1 + Cl (hydrogen chloride) | chlorination of the aromatic ring | -28.4 | -27.7 | 20.3 |
| O=[N+]([O-])c1ccc(CC=CF)cc1 + Br (hydrogen bromide) = O=[N+]([O-])c1ccc(CC(Br)CF)cc1 | addition of hydrogen bromide to the C=C bond | -17.2 | -5.6 | 4.1 |
| O=[N+]([O-])c1ccc(CC=CF)cc1 + O[N+](=O)[O-] (nitric acid) = O=[N+]([O-])c1ccc(CC=CF)cc1[N+](=O)[O-] + O (water) | nitration of the aromatic ring with nitric acid | -19.1 | -17.5 | 12.8 |
| O=[N+]([O-])c1ccc(CC=CF)cc1 + ClCl (chlorine) = O=[N+]([O-])c1ccc(CC=CF)cc1Cl + Cl (hydrogen chloride) | chlorination of the aromatic ring | -22.2 | -21.6 | 15.8 |
| OB(O)CC=CCCl + O (water) = OCC=CCB(O)O + Cl (hydrogen chloride) | exchange of chlorine for hydroxyl | 6.6 | 7.0 | -5.1 |
| OB(O)CC=CCCl + Br (hydrogen bromide) = OB(O)CC(Br)CCCl | addition of hydrogen bromide to the C=C bond | -17.8 | -6.3 | 4.6 |
| OB(O)CC=CCCl + Cl (hydrogen chloride) = OB(O)CC(Cl)CCCl | addition of hydrogen chloride to the C=C bond | -16.1 | -4.8 | 3.5 |
| OB(O)CC=CCCl + ClCl (chlorine) = OB(O)C(Cl)C=CCCl + Cl (hydrogen chloride) | chlorination of a saturated carbon | -27.7 | -26.9 | 19.7 |
| OB(O)CC=CS + O (water) = OB(O)CC(O)CS | addition of water to the C=C bond | -13.4 | -1.3 | 0.9 |
| OB(O)CC=CS + C (methane) = C=CS + CCB(O)O | exchange of groups with methane | 7.8 | 5.9 | -4.3 |
| OB(O)CC=CS + Cl (hydrogen chloride) = OB(O)CC(Cl)CS | addition of hydrogen chloride to the C=C bond | -13.9 | -2.8 | 2.0 |
| OB(O)CC=CS + C (methane) = CB(O)O + CC=CS | exchange of groups with methane | 3.4 | 0.8 | -0.6 |